Conformers of CC(=O)N[C@H](O)[C@H](O)CCC#N (computed, gas phase, atoms numbered as in the SMILES, hydrogens last, from a machine-learned potential, ±0.004 eV)

| conformer | shape | ΔE (eV) |
| --- | --- | --- |
| 1 | C1-C2-N4-C5 -165°; C2-N4-C5-O6 70°; N4-C5-O6-H18 -102°; N4-C5-C7-O8 86°; C5-C7-O8-H20 -61°; hydrogen bond O6-H···O8 2.05 Å; hydrogen bond O8-H···O3 1.76 Å | 0.000 |
| 2 | C1-C2-N4-C5 170°; C2-N4-C5-O6 -163°; N4-C5-O6-H18 135°; N4-C5-C7-O8 -77°; C5-C7-O8-H20 32°; hydrogen bond O6-H···N12 2.21 Å; hydrogen bond O8-H···O3 1.77 Å | 0.062 |
| 3 | C1-C2-N4-C5 -174°; C2-N4-C5-O6 47°; N4-C5-O6-H18 -52°; N4-C5-C7-O8 39°; C5-C7-O8-H20 33°; hydrogen bond O6-H···O3 1.99 Å; hydrogen bond O8-H···O3 1.91 Å | 0.075 |
| 4 | C1-C2-N4-C5 -174°; C2-N4-C5-O6 -59°; N4-C5-O6-H18 61°; N4-C5-C7-O8 -157°; C5-C7-O8-H20 -58°; hydrogen bond O6-H···O3 2.03 Å | 0.085 |
| 5 | C1-C2-N4-C5 -175°; C2-N4-C5-O6 -132°; N4-C5-O6-H18 63°; N4-C5-C7-O8 59°; C5-C7-O8-H20 62° | 0.087 |